## Enthalpies of isomers (computed, isolated molecules, 298.15 K, ±0.3 kcal/mol)

### C7H11ClO2S

isomer: relative enthalpy (kcal/mol)
CS(=O)(=O)[C@H]1C=CCC[C@@H]1Cl: 0.0
CS(=O)(=O)[C@H]1C=CCC[C@H]1Cl: 0.9

### C11H10BrClN2OS

C#C/C(=C\c1nnc(Br)s1)[C@H]1COC[C@@H](Cl)C1: 0.0
C#C/C(=C\c1nnc(Br)s1)[C@H]1COC[C@H](Cl)C1: 2.1
C#C/C(=C/c1nnc(Br)s1)[C@H]1COC[C@@H](Cl)C1: 2.6
C#C/C(=C/c1nnc(Br)s1)[C@H]1COC[C@H](Cl)C1: 3.5

### C13H26N5OP

CN[C@H](Nc1nc(P(C)C)n[nH]1)[C@H](C)[C@H]1CCCOC1: 0.0
CN[C@H](Nc1nc(P(C)C)n[nH]1)[C@@H](C)[C@@H]1CCCOC1: 0.5
CN[C@H](Nc1nc(P(C)C)n[nH]1)[C@@H](C)[C@H]1CCCOC1: 0.6
CN[C@H](Nc1nc(P(C)C)n[nH]1)[C@H](C)[C@@H]1CCCOC1: 1.1